Calculated enthalpies of homolysis (gas phase, 298.15 K, some bonds left out, ±0.02 eV)

**C#CC1C=CC(c2ccc([N+](=O)[O-])cc2)C=C1**

{"bond": "C-H", "radicals_formed": "C#C[C]1C=CC(c2ccc([N+](=O)[O-])cc2)C=C1 + [H]", "enthalpy_of_homolysis_ev": 2.959}
{"bond": "C-H", "radicals_formed": "C#CC1C=C[C](c2ccc([N+](=O)[O-])cc2)C=C1 + [H]", "enthalpy_of_homolysis_ev": 3.086}
{"bond": "C-N", "radicals_formed": "C#CC1C=CC(c2cc[c]cc2)C=C1 + O=[N+][O-]", "enthalpy_of_homolysis_ev": 3.218}
{"bond": "C-C", "radicals_formed": "C#CC1C=C[CH]C=C1 + O=[N+]([O-])c1cc[c]cc1", "enthalpy_of_homolysis_ev": 3.486}
{"bond": "C-C", "radicals_formed": "[C]#C + O=[N+]([O-])c1ccc(C2C=C[CH]C=C2)cc1", "enthalpy_of_homolysis_ev": 4.291}
{"bond": "C-H", "radicals_formed": "C#CC1C=[C]C(c2ccc([N+](=O)[O-])cc2)C=C1 + [H]", "enthalpy_of_homolysis_ev": 4.795}
{"bond": "C-H", "radicals_formed": "C#CC1[C]=CC(c2ccc([N+](=O)[O-])cc2)C=C1 + [H]", "enthalpy_of_homolysis_ev": 4.821}
{"bond": "C-H", "radicals_formed": "C#CC1C=CC(c2[c]cc([N+](=O)[O-])cc2)C=C1 + [H]", "enthalpy_of_homolysis_ev": 4.914}
{"bond": "C-H", "radicals_formed": "C#CC1C=CC(c2c[c]c([N+](=O)[O-])cc2)C=C1 + [H]", "enthalpy_of_homolysis_ev": 5.000}
{"bond": "C-H", "radicals_formed": "[C]#CC1C=CC(c2ccc([N+](=O)[O-])cc2)C=C1 + [H]", "enthalpy_of_homolysis_ev": 5.784}

**C#CC1C=CCC=C1**

{"bond": "C-H", "radicals_formed": "C#C[C]1C=CCC=C1 + [H]", "enthalpy_of_homolysis_ev": 2.922}
{"bond": "C-H", "radicals_formed": "C#CC1C=C[CH]C=C1 + [H]", "enthalpy_of_homolysis_ev": 3.319}
{"bond": "C-C", "radicals_formed": "[C]#C + [CH]1C=CCC=C1", "enthalpy_of_homolysis_ev": 4.268}
{"bond": "C-H", "radicals_formed": "C#CC1C=[C]CC=C1 + [H]", "enthalpy_of_homolysis_ev": 4.762}
{"bond": "C-H", "radicals_formed": "C#CC1[C]=CCC=C1 + [H]", "enthalpy_of_homolysis_ev": 4.819}
{"bond": "C-H", "radicals_formed": "[C]#CC1C=CCC=C1 + [H]", "enthalpy_of_homolysis_ev": 5.771}

**C#CCC1C=CC(B(O)O)C=C1**

{"bond": "C-C", "radicals_formed": "C#C[CH2] + OB(O)C1C=C[CH]C=C1", "enthalpy_of_homolysis_ev": 2.413}
{"bond": "C-H", "radicals_formed": "C#CCC1C=C[C](B(O)O)C=C1 + [H]", "enthalpy_of_homolysis_ev": 3.213}
{"bond": "C-H", "radicals_formed": "C#CC[C]1C=CC(B(O)O)C=C1 + [H]", "enthalpy_of_homolysis_ev": 3.341}
{"bond": "C-B", "radicals_formed": "C#CCC1C=C[CH]C=C1 + O[B]O", "enthalpy_of_homolysis_ev": 3.503}
{"bond": "C-H", "radicals_formed": "C#C[CH]C1C=CC(B(O)O)C=C1 + [H]", "enthalpy_of_homolysis_ev": 3.896}
{"bond": "C-H", "radicals_formed": "C#CCC1C=[C]C(B(O)O)C=C1 + [H]", "enthalpy_of_homolysis_ev": 4.745}
{"bond": "C-H", "radicals_formed": "C#CCC1[C]=CC(B(O)O)C=C1 + [H]", "enthalpy_of_homolysis_ev": 4.770}
{"bond": "C-C", "radicals_formed": "[C]#C + [CH2]C1C=CC(B(O)O)C=C1", "enthalpy_of_homolysis_ev": 5.529}
{"bond": "C-H", "radicals_formed": "[C]#CCC1C=CC(B(O)O)C=C1 + [H]", "enthalpy_of_homolysis_ev": 5.796}
{"bond": "B-O", "radicals_formed": "C#CCC1C=CC([B]O)C=C1 + [OH]", "enthalpy_of_homolysis_ev": 6.525}

**C#CCC1C=CC(C#CC)C=C1**

{"bond": "C-C", "radicals_formed": "C#C[CH2] + CC#CC1C=C[CH]C=C1", "enthalpy_of_homolysis_ev": 2.383}
{"bond": "C-H", "radicals_formed": "C#CCC1C=C[C](C#CC)C=C1 + [H]", "enthalpy_of_homolysis_ev": 2.916}
{"bond": "C-H", "radicals_formed": "C#CC[C]1C=CC(C#CC)C=C1 + [H]", "enthalpy_of_homolysis_ev": 3.314}
{"bond": "C-H", "radicals_formed": "C#C[CH]C1C=CC(C#CC)C=C1 + [H]", "enthalpy_of_homolysis_ev": 3.885}
{"bond": "C-H", "radicals_formed": "C#CCC1C=CC(C#C[CH2])C=C1 + [H]", "enthalpy_of_homolysis_ev": 3.942}
{"bond": "C-C", "radicals_formed": "C#CCC1C=C[CH]C=C1 + [C]#CC", "enthalpy_of_homolysis_ev": 4.244}
{"bond": "C-H", "radicals_formed": "C#CCC1[C]=CC(C#CC)C=C1 + [H]", "enthalpy_of_homolysis_ev": 4.760}
{"bond": "C-H", "radicals_formed": "C#CCC1C=[C]C(C#CC)C=C1 + [H]", "enthalpy_of_homolysis_ev": 4.810}
{"bond": "C-C", "radicals_formed": "[C]#CC1C=CC(CC#C)C=C1 + [CH3]", "enthalpy_of_homolysis_ev": 5.437}
{"bond": "C-C", "radicals_formed": "[C]#C + [CH2]C1C=CC(C#CC)C=C1", "enthalpy_of_homolysis_ev": 5.471}
{"bond": "C-H", "radicals_formed": "[C]#CCC1C=CC(C#CC)C=C1 + [H]", "enthalpy_of_homolysis_ev": 5.775}

**C1=CC(C2CCC2)C=CC1c1ccccc1**

{"bond": "C-C", "radicals_formed": "[CH]1C=CC(c2ccccc2)C=C1 + [CH]1CCC1", "enthalpy_of_homolysis_ev": 2.893}
{"bond": "C-H", "radicals_formed": "C1=CC(C2CCC2)C=C[C]1c1ccccc1 + [H]", "enthalpy_of_homolysis_ev": 3.105}
{"bond": "C-H", "radicals_formed": "C1=CC(c2ccccc2)C=C[C]1C1CCC1 + [H]", "enthalpy_of_homolysis_ev": 3.247}
{"bond": "C-C", "radicals_formed": "[CH]1C=CC(C2CCC2)C=C1 + [c]1ccccc1", "enthalpy_of_homolysis_ev": 3.400}
{"bond": "C-H", "radicals_formed": "C1=CC(c2ccccc2)C=CC1[C]1CCC1 + [H]", "enthalpy_of_homolysis_ev": 4.285}
{"bond": "C-H", "radicals_formed": "[CH]1CC(C2C=CC(c3ccccc3)C=C2)C1 + [H]", "enthalpy_of_homolysis_ev": 4.339}
{"bond": "C-H", "radicals_formed": "[CH]1CCC1C1C=CC(c2ccccc2)C=C1 + [H]", "enthalpy_of_homolysis_ev": 4.353}
{"bond": "C-H", "radicals_formed": "[C]1=CC(c2ccccc2)C=CC1C1CCC1 + [H]", "enthalpy_of_homolysis_ev": 4.749}
{"bond": "C-H", "radicals_formed": "[C]1=CC(C2CCC2)C=CC1c1ccccc1 + [H]", "enthalpy_of_homolysis_ev": 4.778}
{"bond": "C-H", "radicals_formed": "[c]1cccc(C2C=CC(C3CCC3)C=C2)c1 + [H]", "enthalpy_of_homolysis_ev": 4.870}
{"bond": "C-H", "radicals_formed": "[c]1ccccc1C1C=CC(C2CCC2)C=C1 + [H]", "enthalpy_of_homolysis_ev": 4.879}
{"bond": "C-H", "radicals_formed": "[c]1ccc(C2C=CC(C3CCC3)C=C2)cc1 + [H]", "enthalpy_of_homolysis_ev": 4.890}

**C1=CC(C2CO2)C=CC1**

{"bond": "C-C", "radicals_formed": "[CH]1C=CCC=C1 + [CH]1CO1", "enthalpy_of_homolysis_ev": 3.107}
{"bond": "C-H", "radicals_formed": "C1=C[C](C2CO2)C=CC1 + [H]", "enthalpy_of_homolysis_ev": 3.190}
{"bond": "C-H", "radicals_formed": "[CH]1C=CC(C2CO2)C=C1 + [H]", "enthalpy_of_homolysis_ev": 3.297}
{"bond": "C-H", "radicals_formed": "C1=CC([C]2CO2)C=CC1 + [H]", "enthalpy_of_homolysis_ev": 4.462}
{"bond": "C-H", "radicals_formed": "[CH]1OC1C1C=CCC=C1 + [H]", "enthalpy_of_homolysis_ev": 4.498}
{"bond": "C-H", "radicals_formed": "[C]1=CC(C2CO2)C=CC1 + [H]", "enthalpy_of_homolysis_ev": 4.759}
{"bond": "C-H", "radicals_formed": "[C]1=CCC=CC1C1CO1 + [H]", "enthalpy_of_homolysis_ev": 4.774}